# Electron affinities of radicals (calculated, isolated molecules, 298.15 K, from a machine-learned potential, ±0.5 kcal/mol)

radical: anion | electron affinity (kcal/mol)
- CSC[N]c1cccc(SC)c1: CSC[N-]c1cccc(SC)c1 | 48.8
- [O]C(=O)CCC(=O)NO: O=C([O-])CCC(=O)NO | 97.7
- O=C(O)[CH]CC(=O)NO: O=C(O)[CH-]CC(=O)NO | 59.3
- O=C(O)C[CH]C(=O)NO: O=C(O)C[CH-]C(=O)NO | 60.6
- O=C(O)CCC(=O)[N]O: O=C(O)CCC(=O)[N-]O | 76.3
- [O]NC(=O)CCC(=O)O: O=C(O)CCC(=O)N[O-] | 56.3
- [CH2]C(=O)CCP(C)(C)=O: [CH2-]C(=O)CCP(C)(C)=O | 53.9
- CC(=O)[CH]CP(C)(C)=O: CC(=O)[CH-]CP(C)(C)=O | 51.3
- C=Cc1cscc1[O]: C=Cc1cscc1[O-] | 49.8
- [CH2]C(=O)Oc1cc(C(=O)OC)nc(C(F)(F)F)c1: [CH2-]C(=O)Oc1cc(C(=O)OC)nc(C(F)(F)F)c1 | 65.7
- CON(C([O])=O)C1CO1: CON(C(=O)[O-])C1CO1 | 89.6
- CSc1nc(N(C)C(=O)c2nc([NH])oc2C(CO)OCF)ns1: CSc1nc(N(C)C(=O)c2nc([NH-])oc2C(CO)OCF)ns1 | 64.3
- CSc1nc(N(C)C(=O)c2nc(N)oc2C(C[O])OCF)ns1: CSc1nc(N(C)C(=O)c2nc(N)oc2C(C[O-])OCF)ns1 | 64.5